## Electron affinities of radicals (computed, gas phase, 298.15 K, ±0.02 eV)

radical: anion; electron affinity (eV)
[CH2]C(=O)C(Cl)(C=C)c1nc[nH]n1: C=CC(Cl)(C([CH2-])=O)c1nc[nH]n1; 2.218
C=CC(Cl)(C(C)=O)C1=N[N]C=N1: C=CC(Cl)(C(C)=O)c1nc[n-]n1; 3.961